# Computed acidities (isolated molecules, 298.15 K, from a machine-learned potential, ±2 kJ/mol)

## Clc1nc2ccc(Cc3ccccc3)cc2[nH]1

{"ion_formed": "Clc1nc2ccc(Cc3ccccc3)cc2[n-]1", "atom": "N", "deprotonation_enthalpy_kj_per_mol": 1382}

## Clc1nc2ccccc2[nH]1

{"ion_formed": "Clc1nc2ccccc2[n-]1", "atom": "N", "deprotonation_enthalpy_kj_per_mol": 1388}

## FC(F)(F)c1ccc2nc(C(F)(F)F)[nH]c2c1

{"ion_formed": "FC(F)(F)c1ccc2nc(C(F)(F)F)[n-]c2c1", "atom": "N", "deprotonation_enthalpy_kj_per_mol": 1339}

## FC(F)(F)c1ccc2nc(S)[nH]c2c1

{"ion_formed": "FC(F)(F)c1ccc2nc([S-])[nH]c2c1", "atom": "S", "deprotonation_enthalpy_kj_per_mol": 1337}
{"ion_formed": "FC(F)(F)c1ccc2nc(S)[n-]c2c1", "atom": "N", "deprotonation_enthalpy_kj_per_mol": 1363}

## FC(F)(F)c1nc2ccc(Br)cc2[nH]1

{"ion_formed": "FC(F)(F)c1nc2ccc(Br)cc2[n-]1", "atom": "N", "deprotonation_enthalpy_kj_per_mol": 1351}

## FC(F)(F)c1nc2ccc(C3CC3)cc2[nH]1

{"ion_formed": "FC(F)(F)c1nc2ccc(C3CC3)cc2[n-]1", "atom": "N", "deprotonation_enthalpy_kj_per_mol": 1378}

## FC(F)(F)c1nc2ccc(Cl)cc2[nH]1

{"ion_formed": "FC(F)(F)c1nc2ccc(Cl)cc2[n-]1", "atom": "N", "deprotonation_enthalpy_kj_per_mol": 1353}

## FC(F)(F)c1nc2ccccc2[nH]1

{"ion_formed": "FC(F)(F)c1nc2ccccc2[n-]1", "atom": "N", "deprotonation_enthalpy_kj_per_mol": 1376}

## Fc1ccc2nc(Br)[nH]c2c1

{"ion_formed": "Fc1ccc2nc(Br)[n-]c2c1", "atom": "N", "deprotonation_enthalpy_kj_per_mol": 1372}

## Fc1ccc2nc(C(F)(F)F)[nH]c2c1

{"ion_formed": "Fc1ccc2nc(C(F)(F)F)[n-]c2c1", "atom": "N", "deprotonation_enthalpy_kj_per_mol": 1361}

## Fc1nc2ccc(C(F)(F)F)cc2[nH]1

{"ion_formed": "Fc1nc2ccc(C(F)(F)F)cc2[n-]1", "atom": "N", "deprotonation_enthalpy_kj_per_mol": 1349}

## Fc1nc2ccc(C3CC3)cc2[nH]1

{"ion_formed": "Fc1nc2ccc(C3CC3)cc2[n-]1", "atom": "N", "deprotonation_enthalpy_kj_per_mol": 1388}